# Geometry and vibrations of O=C(/C=C(/O)Cc1ccccc1)Cc1cccs1, C15H14O2S, calculated (isolated molecules, Å, at the energy minimum)

32
C15H14O2S
O 1.28 -0.18 -2.28
C 0.16 0.28 -2.21
C -0.16 1.60 -1.63
C 0.64 2.25 -0.77
O 0.28 3.43 -0.21
C 1.95 1.76 -0.24
C 1.74 0.63 0.75
C 0.91 0.81 1.85
C 0.69 -0.23 2.75
C 1.31 -1.46 2.55
C 2.15 -1.64 1.46
C 2.36 -0.60 0.56
C -1.05 -0.53 -2.66
C -1.87 -0.89 -1.46
C -1.42 -1.33 -0.25
C -2.48 -1.56 0.68
C -3.71 -1.27 0.16
S -3.58 -0.73 -1.46
H -1.15 2.00 -1.84
H -0.58 3.69 -0.54
H 2.44 2.60 0.25
H 2.58 1.41 -1.05
H 0.42 1.76 2.01
H 0.04 -0.08 3.60
H 1.14 -2.28 3.25
H 2.63 -2.60 1.29
H 2.99 -0.75 -0.31
H -0.68 -1.41 -3.18
H -1.64 0.06 -3.36
H -0.38 -1.48 -0.02
H -2.33 -1.91 1.69
H -4.67 -1.35 0.63

Vibrational wavenumbers, cm⁻¹: 18, 26, 41, 45, 68, 98, 113, 156, 168, 236, 257, 270, 298, 370, 392, 411, 447, 481, 485, 512, 534, 546, 576, 627, 638, 666, 669, 705, 711, 753, 759, 781, 826, 838, 858, 862, 868, 872, 920, 922, 940, 964, 971, 989, 1005, 1019, 1051, 1060, 1091, 1100, 1110, 1165, 1172, 1181, 1202, 1222, 1226, 1230, 1273, 1299, 1316, 1339, 1350, 1370, 1391, 1453, 1472, 1474, 1476, 1489, 1533, 1572, 1631, 1651, 1664, 1740, 3050, 3072, 3112, 3145, 3150, 3172, 3181, 3191, 3197, 3199, 3207, 3221, 3255, 3799
Zero-point energy: 158.6 kcal/mol
Entropy at 298.15 K (vibrations below 60 cm^-1 counted as 60): 540.7 J/(mol K)
Rotational constants (GHz): 0.507, 0.325, 0.261